**Geometry, calculated (gas phase, Å, at the energy minimum)**

C[Si](C)(C)/C=C/C=C\CCl, C8H15ClSi

Rotational constants (GHz): 1.897, 0.315, 0.300

25
C[Si](C)(C)/C=C/C=C\CCl C8H15ClSi
H -1.79 2.31 1.60
C 1.35 -1.03 -3.18
Cl 2.09 1.22 -4.47
H 0.83 -1.77 0.70
H 0.02 0.43 -1.24
C 0.47 -0.49 -0.90
C -1.25 1.71 0.87
H 1.49 1.25 2.61
C -1.91 -0.84 2.43
C 1.20 -1.30 -1.87
H -1.95 1.44 0.07
H 0.24 -0.16 -4.79
H -2.65 -1.12 1.67
H 0.18 1.27 3.79
H 0.13 0.75 -3.27
H -2.43 -0.29 3.21
Si -0.54 0.18 1.68
H 1.66 -2.20 -1.48
H -0.47 2.33 0.44
H 1.94 -1.70 -3.78
C 0.78 0.14 -3.89
H 1.09 -0.21 3.51
H -1.52 -1.76 2.86
C 0.36 -0.83 0.40
C 0.67 0.67 3.02

C[Si](C)(C)/C=C\C=C\CCl, C8H15ClSi

Rotational constants (GHz): 2.052, 0.323, 0.314

25
C[Si](C)(C)/C=C\C=C\CCl C8H15ClSi
H -2.23 3.14 0.75
C -0.79 -1.12 1.13
H 1.98 0.80 -0.09
H 0.61 -1.08 -0.54
H -0.80 4.03 0.22
H 1.79 1.82 1.34
H -0.18 -3.72 0.78
Cl 2.58 -4.52 -0.11
H -0.45 0.44 -2.05
C 0.10 -1.73 0.16
C -1.05 0.20 1.23
C 1.48 1.69 0.30
H -1.27 -1.81 1.82
H 1.85 2.55 -0.26
C -0.88 1.34 -1.62
C 1.21 -3.67 -0.92
Si -0.38 1.59 0.16
C 0.31 -3.05 0.09
H 1.65 -2.93 -1.58
H -0.54 2.19 -2.23
H -1.96 1.27 -1.72
H -1.74 0.48 2.02
H 0.71 -4.43 -1.51
C -1.14 3.17 0.80
H -0.86 3.34 1.84